**Calculated enthalpies of isomers of C9H16O2S2 (gas phase, 298.15 K, from a machine-learned potential, ±0.2 kcal/mol)**

isomer,ΔH relative to the lowest isomer listed (kcal/mol)
C=C[C@@H](S/C=C/S(C)(=O)=O)C(C)C,0.0
C=C[C@@H](S/C=C\S(C)(=O)=O)C(C)C,2.0